# Deprotonation enthalpies (computed, isolated molecules, 298.15 K, machine-learned potential, ±2 kJ/mol)

## CSCC(=O)Nc1cccc(CN)c1

ion formed: atom | deprotonation enthalpy (kJ/mol)
CSCC(=O)[N-]c1cccc(CN)c1: N | 1443
CS[CH-]C(=O)Nc1cccc(CN)c1: C | 1477
CSCC(=O)Nc1cccc(C[NH-])c1: N | 1611

## NCN1CCC(CO)(Cc2ccccc2)C(Cl)C1

NCN1CCC(C[O-])(Cc2ccccc2)C(Cl)C1: O | 1504
[NH-]CN1CCC(CO)(Cc2ccccc2)C(Cl)C1: N | 1599

## CC(=O)Nc1ccccc1NC(C)=O

CC(=O)[N-]c1ccccc1NC(C)=O: N | 1411
[CH2-]C(=O)Nc1ccccc1NC(C)=O: C | 1484

## Nc1cccc(F)c1C=C[N+](=O)[O-]

[NH-]c1cccc(F)c1C=C[N+](=O)[O-]: N | 1426

## O=C(CCl)OP(=O)(O)O

O=C(CCl)OP(=O)([O-])O: O | 1314

## C=CCC(=O)N(C)CC=C

C=C[CH-]C(=O)N(C)CC=C: C | 1501